## Computed bond dissociation enthalpy by substituent (isolated molecules, 298.15 K, machine-learned potential, ±0.5 kcal/mol)

substituent: molecule, product, bond dissociation enthalpy (kcal/mol)
- benzyl: O=C(CCF)OC(=O)CCc1ccccc1, O=C([CH]CF)OC(=O)CCc1ccccc1 + [H], 96.0
- silyl: O=C(C[SiH3])OC(=O)CCF, O=C([CH]CF)OC(=O)C[SiH3] + [H], 95.3
- nitro: O=C(CCF)OC(=O)C[N+](=O)[O-], O=C([CH]CF)OC(=O)C[N+](=O)[O-] + [H], 95.4
- methyl: CCC(=O)OC(=O)CCF, CCC(=O)OC(=O)[CH]CF + [H], 95.3
- carbamoyl: NC(=O)CC(=O)OC(=O)CCF, NC(=O)CC(=O)OC(=O)[CH]CF + [H], 95.0
- H: CC(=O)OC(=O)CCF, CC(=O)OC(=O)[CH]CF + [H], 95.0
- hydroxymethyl: O=C(CCO)OC(=O)CCF, O=C([CH]CF)OC(=O)CCO + [H], 95.1

- cyanomethyl: N#CCNCC(=O)O, N#CC[N]CC(=O)O + [H], 98.4
- benzyl: O=C(O)CNCc1ccccc1, O=C(O)C[N]Cc1ccccc1 + [H], 96.5
- 4-chlorophenyl: O=C(O)CNc1ccc(Cl)cc1, O=C(O)C[N]c1ccc(Cl)cc1 + [H], 87.9
- 4-nitrophenyl: O=C(O)CNc1ccc([N+](=O)[O-])cc1, O=C(O)C[N]c1ccc([N+](=O)[O-])cc1 + [H], 93.8
- 4-methylphenyl: Cc1ccc(NCC(=O)O)cc1, Cc1ccc([N]CC(=O)O)cc1 + [H], 86.5
- dimethylphosphino: CP(C)NCC(=O)O, CP(C)[N]CC(=O)O + [H], 89.8
- hydroxy: O=C(O)CNO, O=C(O)C[N]O + [H], 84.0
- trifluoromethyl: O=C(O)CNC(F)(F)F, O=C(O)C[N]C(F)(F)F + [H], 106.1
- trifluoromethoxy: O=C(O)CNOC(F)(F)F, O=C(O)C[N]OC(F)(F)F + [H], 89.3
- cyclobutyl: O=C(O)CNC1CCC1, O=C(O)C[N]C1CCC1 + [H], 94.6
- 2-furyl: O=C(O)CNc1ccco1, O=C(O)C[N]c1ccco1 + [H], 79.2
- hydroxymethyl: O=C(O)CNCO, O=C(O)C[N]CO + [H], 99.0
- fluoro: O=C(O)CNF, O=C(O)C[N]F + [H], 89.8
- 2-oxopropyl: CC(=O)CNCC(=O)O, CC(=O)C[N]CC(=O)O + [H], 98.5
- chloromethyl: O=C(O)CNCCl, O=C(O)C[N]CCl + [H], 101.3
- carboxymethyl: O=C(O)CNCC(=O)O, O=C(O)C[N]CC(=O)O + [H], 97.3
- vinyl: C=CNCC(=O)O, C=C[N]CC(=O)O + [H], 89.1
- dihydroxyboryl: O=C(O)CNB(O)O, O=C(O)C[N]B(O)O + [H], 110.3
- 4-aminophenyl: Nc1ccc(NCC(=O)O)cc1, Nc1ccc([N]CC(=O)O)cc1 + [H], 82.0
- nitro: O=C(O)CN[N+](=O)[O-], O=C(O)C[N][N+](=O)[O-] + [H], 104.6
- methylsulfinyl: CS(=O)NCC(=O)O, CS(=O)[N]CC(=O)O + [H], 93.2
- cyano: N#CNCC(=O)O, N#C[N]CC(=O)O + [H], 95.4
- 4-(trifluoromethyl)phenyl: O=C(O)CNc1ccc(C(F)(F)F)cc1, O=C(O)C[N]c1ccc(C(F)(F)F)cc1 + [H], 91.0
- H: glycine (NCC(=O)O), [NH]CC(=O)O + [H], 100.9
- 4-methoxyphenyl: COc1ccc(NCC(=O)O)cc1, COc1ccc([N]CC(=O)O)cc1 + [H], 84.2
- acetoxy: CC(=O)ONCC(=O)O, CC(=O)O[N]CC(=O)O + [H], 89.7
- bromo: O=C(O)CNBr, O=C(O)C[N]Br + [H], 92.7
- trimethylsilyl: C[Si](C)(C)NCC(=O)O, C[Si](C)(C)[N]CC(=O)O + [H], 102.6
- propargyl: C#CCNCC(=O)O, C#CC[N]CC(=O)O + [H], 97.0
- oxiranyl: O=C(O)CNC1CO1, O=C(O)C[N]C1CO1 + [H], 97.3
- isopropenyl: C=C(C)NCC(=O)O, C=C(C)[N]CC(=O)O + [H], 91.4
- phenoxy: O=C(O)CNOc1ccccc1, O=C(O)C[N]Oc1ccccc1 + [H], 84.2
- ethyl: CCNCC(=O)O, CC[N]CC(=O)O + [H], 96.0
- cyclopropyl: O=C(O)CNC1CC1, O=C(O)C[N]C1CC1 + [H], 92.1
- dimethylamino: CN(C)NCC(=O)O, CN(C)[N]CC(=O)O + [H], 82.3
- methyl: CNCC(=O)O, C[N]CC(=O)O + [H], 94.7
- 4-fluorophenyl: O=C(O)CNc1ccc(F)cc1, O=C(O)C[N]c1ccc(F)cc1 + [H], 87.1
- 4-pyridyl: O=C(O)CNc1ccncc1, O=C(O)C[N]c1ccncc1 + [H], 95.9
- carbamoyl: NC(=O)NCC(=O)O, NC(=O)[N]CC(=O)O + [H], 104.7
- methoxymethyl: COCNCC(=O)O, COC[N]CC(=O)O + [H], 99.2